Relaxed molecules: calculated positions (Å); atoms in the order of the SMILES, hydrogens last

CC(=O)C/C=C\[C@@H](C=O)c1ccc(N)cc1:

Bonds of each atom but hydrogen, with their lengths:
C1: C2 1.507, H17 1.090, H18 1.091, H19 1.086
C2: C1 1.507, O3 1.211, C4 1.518
O3: C2 1.211
C4: C2 1.518, C5 1.500, H20 1.094, H21 1.092
C5: C4 1.500, C6 1.337, H22 1.083
C6: C5 1.337, C7 1.503, H23 1.082
C7: C6 1.503, C8 1.518, C10 1.514, H24 1.096
C8: C7 1.518, O9 1.206, H25 1.104
O9: C8 1.206
C10: C7 1.514, C11 1.396, C16 1.392
C11: C10 1.396, C12 1.386, H26 1.082
C12: C11 1.386, C13 1.398, H27 1.084
C13: C12 1.398, N14 1.396, C15 1.394
N14: C13 1.396, H28 1.006, H29 1.006
C15: C13 1.394, C16 1.391, H30 1.082
C16: C10 1.392, C15 1.391, H31 1.083

C7 [C@@H]: H24, C8, C10 clockwise seen from C6
C5=C6 Z: C4 and C7 on the same side

atom x y z
C1 -1.128 2.910 0.249
C2 -1.791 1.635 -0.205
O3 -2.652 1.094 0.453
C4 -1.289 1.089 -1.530
C5 -1.856 -0.228 -1.970
C6 -1.829 -1.382 -1.296
C7 -1.259 -1.607 0.076
C8 -1.130 -3.085 0.397
O9 -1.378 -3.989 -0.361
C10 0.092 -0.974 0.335
C11 1.158 -1.205 -0.537
C12 2.404 -0.643 -0.308
C13 2.626 0.160 0.815
N14 3.862 0.778 1.012
C15 1.569 0.383 1.696
C16 0.321 -0.182 1.456
H17 -1.170 3.664 -0.537
H18 -0.075 2.709 0.453
H19 -1.613 3.280 1.147
H20 -0.199 1.040 -1.449
H21 -1.493 1.857 -2.279
H22 -2.334 -0.239 -2.942
H23 -2.276 -2.254 -1.755
H24 -1.957 -1.200 0.817
H25 -0.756 -3.289 1.416
H26 1.004 -1.820 -1.414
H27 3.216 -0.826 -1.002
H28 4.064 1.006 1.971
H29 4.636 0.302 0.580
H30 1.721 1.005 2.568
H31 -0.492 0.014 2.144

O=[N+]([O-])/C=C\OCF:

Bonds of each atom but hydrogen, with their lengths:
O1: N2 1.222
N2: O1 1.222, O3 1.227, C4 1.441
O3: N2 1.227
C4: N2 1.441, C5 1.334, H9 1.075
C5: C4 1.334, O6 1.342, H10 1.084
O6: C5 1.342, C7 1.393
C7: O6 1.393, F8 1.367, H11 1.084, H12 1.090
F8: C7 1.367

C4=C5 Z: N2 and O6 on the same side

atom x y z
O1 2.194 -0.410 0.932
N2 1.778 -1.414 0.374
O3 2.350 -2.499 0.349
C4 0.519 -1.358 -0.324
C5 -0.299 -0.304 -0.353
O6 -0.081 0.874 0.252
C7 -1.118 1.793 0.106
F8 -2.212 1.378 0.812
H9 0.272 -2.274 -0.830
H10 -1.228 -0.402 -0.903
H11 -0.760 2.726 0.525
H12 -1.416 1.890 -0.938